# Reaction enthalpies from bond strengths (calculated, isolated molecules, 298.15 K, bond dissociation enthalpies in kcal/mol, ±0.6 kcal/mol)

C=CN1CCC(C(F)(F)F)C1 + water, O → ON1CCC(C(F)(F)F)C1 + ethylene, C=C; broken N-C in C=CN1CCC(C(F)(F)F)C1 94.8, O-H in water, O 118.6; formed N-O in ON1CCC(C(F)(F)F)C1 61.0, C-H in ethylene, C=C 110.5; ΔH 213.4 - 171.5 = 41.9 kcal/mol

ClC=CC1CC1c1ccc(Cl)cc1 + hydrogen bromide, Br → Clc1ccc(C2CC2Br)cc1 + vinyl chloride, C=CCl; broken C-C in ClC=CC1CC1c1ccc(Cl)cc1 112.2, Br-H in hydrogen bromide, Br 87.2; formed C-Br in Clc1ccc(C2CC2Br)cc1 76.2, C-H in vinyl chloride, C=CCl 112.2; ΔH 199.4 - 188.4 = 11.0 kcal/mol